Calculated positions (Å) and forces (eV/Å, ±0.009), distorted molecules. Atoms in the order of the SMILES, hydrogens last

**C=C[C@@H](N/C=C/c1ccc(Cl)cc1)OC**

Energy above the relaxed shape: 2.128 eV

Positions:
C1 3.184 -1.985 2.455
C2 2.306 -2.764 2.021
C3 1.170 -2.310 1.085
N4 1.429 -0.930 0.697
C5 0.310 -0.124 0.319
C6 0.338 0.880 -0.590
C7 -0.713 1.909 -0.751
C8 -0.623 2.707 -1.930
C9 -1.605 3.569 -2.240
C10 -2.659 3.702 -1.402
Cl11 -4.040 4.817 -1.784
C12 -2.829 2.959 -0.205
C13 -1.784 1.997 0.111
O14 0.895 -3.310 0.093
C15 -0.188 -3.055 -0.661
H16 4.005 -2.403 3.122
H17 3.225 -0.949 2.409
H18 2.416 -3.876 2.060
H19 0.225 -2.304 1.811
H20 2.212 -0.969 0.032
H21 -0.504 -0.323 0.895
H22 1.327 1.014 -1.003
H23 0.248 2.531 -2.593
H24 -1.555 4.106 -3.082
H25 -3.628 2.943 0.422
H26 -1.818 1.443 0.928
H27 -0.258 -2.200 -1.279
H28 -0.280 -3.928 -1.227
H29 -1.043 -3.074 0.091

Forces:
C1 5.393 1.038 4.125
C2 -3.900 -4.454 -4.215
C3 -1.756 -0.138 2.996
N4 -0.771 -0.831 -1.366
C5 2.762 0.399 -1.480
C6 0.378 -0.339 1.528
C7 1.377 -0.837 -1.357
C8 1.660 -2.041 1.042
C9 -0.179 -0.497 1.363
C10 -3.408 0.200 2.557
Cl11 1.211 -0.725 0.045
C12 4.324 -1.541 -2.153
C13 -1.346 4.356 -4.236
O14 3.908 1.387 1.654
C15 -3.295 -0.841 1.782
H16 -1.014 0.418 -0.987
H17 -0.351 1.636 -0.476
H18 -0.267 1.081 0.349
H19 1.382 0.260 -1.575
H20 -0.471 0.597 0.269
H21 -2.275 -0.585 1.449
H22 -0.094 0.365 -0.684
H23 -0.750 0.301 0.467
H24 0.065 2.016 -3.018
H25 -2.351 0.655 1.305
H26 -0.371 -2.326 3.537
H27 0.479 1.151 -0.436
H28 -0.512 -1.123 -1.290
H29 0.173 0.420 -1.192

**O=C(CCCO)O/N=C/CF**

Energy above the relaxed shape: 8.943 eV

Positions:
O1 1.428 0.711 0.035
C2 0.460 0.138 0.295
C3 -0.104 -0.085 1.619
C4 0.086 1.023 2.681
C5 -0.751 2.014 2.201
O6 -0.470 2.768 1.001
O7 -0.190 -1.081 -0.562
N8 0.541 -0.922 -1.836
C9 0.008 -1.681 -2.464
C10 0.416 -1.904 -3.795
F11 0.638 -3.468 -3.933
H12 -1.519 -0.199 1.488
H13 -0.022 -1.018 2.227
H14 1.297 1.084 2.464
H15 -0.145 0.961 3.642
H16 -1.843 2.094 2.378
H17 -0.324 3.247 2.850
H18 0.271 2.574 0.646
H19 -0.867 -2.424 -2.342
H20 1.484 -1.436 -3.881
H21 -0.381 -1.512 -4.703

Forces:
O1 1.352 1.640 -1.552
C2 -1.886 -5.688 0.848
C3 -6.675 -1.657 3.471
C4 5.389 -2.277 -6.258
C5 0.139 11.580 0.902
O6 -8.691 0.284 2.202
O7 2.711 4.801 1.476
N8 4.956 8.665 10.427
C9 -9.144 -12.223 -9.651
C10 2.443 -0.952 -5.391
F11 -0.775 3.773 0.187
H12 4.001 0.360 -0.053
H13 0.817 -0.040 -1.761
H14 -2.770 1.176 1.261
H15 -0.647 -1.767 4.128
H16 0.880 -1.006 -0.196
H17 -1.514 -3.312 0.200
H18 7.995 -2.251 -3.522
H19 1.029 1.421 1.275
H20 -1.978 -1.028 -0.674
H21 2.367 -1.498 2.680